**Effects of one substituent, calculated (gas phase, 298.15 K, from a machine-learned potential, ±2 kJ/mol)**

Bond dissociation enthalpy:

{"substituent": "formyl", "molecule": "O=CC(=O)C(=O)CCO", "product": "O=[C]C=O + O=[C]CCO", "bond_dissociation_enthalpy_kj_per_mol": 285}
{"substituent": "H", "molecule": "O=CC(=O)CCO", "product": "[CH]=O + O=[C]CCO", "bond_dissociation_enthalpy_kj_per_mol": 305}
{"substituent": "4-(trifluoromethyl)phenyl", "molecule": "O=C(CCO)C(=O)c1ccc(C(F)(F)F)cc1", "product": "O=[C]CCO + O=[C]c1ccc(C(F)(F)F)cc1", "bond_dissociation_enthalpy_kj_per_mol": 306}
{"substituent": "4-cyanophenyl", "molecule": "N#Cc1ccc(C(=O)C(=O)CCO)cc1", "product": "N#Cc1ccc([C]=O)cc1 + O=[C]CCO", "bond_dissociation_enthalpy_kj_per_mol": 307}
{"substituent": "allyl", "molecule": "C=CCC(=O)C(=O)CCO", "product": "C=CC[C]=O + O=[C]CCO", "bond_dissociation_enthalpy_kj_per_mol": 309}
{"substituent": "benzyl", "molecule": "O=C(CCO)C(=O)Cc1ccccc1", "product": "O=[C]CCO + O=[C]Cc1ccccc1", "bond_dissociation_enthalpy_kj_per_mol": 313}
{"substituent": "methoxy", "molecule": "COC(=O)C(=O)CCO", "product": "CO[C]=O + O=[C]CCO", "bond_dissociation_enthalpy_kj_per_mol": 337}

Deprotonation enthalpy:

{"substituent": "nitro", "molecule": "CC(=O)OCC(=O)c1cccc([N+](=O)[O-])c1", "product": "CC(=O)O[CH-]C(=O)c1cccc([N+](=O)[O-])c1", "deprotonation_enthalpy_kj_per_mol": 1436}
{"substituent": "methylsulfonyl", "molecule": "CC(=O)OCC(=O)c1cccc(S(C)(=O)=O)c1", "product": "CC(=O)O[CH-]C(=O)c1cccc(S(C)(=O)=O)c1", "deprotonation_enthalpy_kj_per_mol": 1449}
{"substituent": "bromo", "molecule": "CC(=O)OCC(=O)c1cccc(Br)c1", "product": "CC(=O)O[CH-]C(=O)c1cccc(Br)c1", "deprotonation_enthalpy_kj_per_mol": 1455}
{"substituent": "chloro", "molecule": "CC(=O)OCC(=O)c1cccc(Cl)c1", "product": "CC(=O)O[CH-]C(=O)c1cccc(Cl)c1", "deprotonation_enthalpy_kj_per_mol": 1456}
{"substituent": "methoxycarbonyl", "molecule": "COC(=O)c1cccc(C(=O)COC(C)=O)c1", "product": "COC(=O)c1cccc(C(=O)[CH-]OC(C)=O)c1", "deprotonation_enthalpy_kj_per_mol": 1462}
{"substituent": "H", "molecule": "CC(=O)OCC(=O)c1ccccc1", "product": "CC(=O)O[CH-]C(=O)c1ccccc1", "deprotonation_enthalpy_kj_per_mol": 1475}
{"substituent": "methylthio", "molecule": "CSc1cccc(C(=O)COC(C)=O)c1", "product": "CSc1cccc(C(=O)[CH-]OC(C)=O)c1", "deprotonation_enthalpy_kj_per_mol": 1476}
{"substituent": "tert-butyl", "molecule": "CC(=O)OCC(=O)c1cccc(C(C)(C)C)c1", "product": "CC(=O)O[CH-]C(=O)c1cccc(C(C)(C)C)c1", "deprotonation_enthalpy_kj_per_mol": 1484}

Proton affinity:

{"substituent": "cyano", "molecule": "N#CCNC(=O)OCCc1ccccc1", "product": "N#CCNC(=O)[OH+]CCc1ccccc1", "proton_affinity_kj_per_mol": 755}
{"substituent": "chloro", "molecule": "O=C(NCCl)OCCc1ccccc1", "product": "O=C(NCCl)[OH+]CCc1ccccc1", "proton_affinity_kj_per_mol": 768}
{"substituent": "trifluoromethyl", "molecule": "O=C(NCC(F)(F)F)OCCc1ccccc1", "product": "O=C(NCC(F)(F)F)[OH+]CCc1ccccc1", "proton_affinity_kj_per_mol": 773}
{"substituent": "ethynyl", "molecule": "C#CCNC(=O)OCCc1ccccc1", "product": "C#CCNC(=O)[OH+]CCc1ccccc1", "proton_affinity_kj_per_mol": 793}
{"substituent": "cyclopropyl", "molecule": "O=C(NCC1CC1)OCCc1ccccc1", "product": "O=C(NCC1CC1)[OH+]CCc1ccccc1", "proton_affinity_kj_per_mol": 805}
{"substituent": "ethyl", "molecule": "CCCNC(=O)OCCc1ccccc1", "product": "CCCNC(=O)[OH+]CCc1ccccc1", "proton_affinity_kj_per_mol": 807}
{"substituent": "hydroxy", "molecule": "O=C(NCO)OCCc1ccccc1", "product": "O=C(NCO)[OH+]CCc1ccccc1", "proton_affinity_kj_per_mol": 811}
{"substituent": "hydroxymethyl", "molecule": "O=C(NCCO)OCCc1ccccc1", "product": "O=C(NCCO)[OH+]CCc1ccccc1", "proton_affinity_kj_per_mol": 830}